# Conformers of Sc1cc(Cl)no1 (calculated, gas phase, atoms numbered as in the SMILES, hydrogens last, ±0.1 kcal/mol)

conformer,shape,ΔE (kcal/mol)
1,H8-S1-C2-C3 -179°,0.00
2,H8-S1-C2-C3 0°,0.73